# Computed deprotonation enthalpies (isolated molecules, 298.15 K, from a machine-learned potential, ±2 kJ/mol)

## NCC1CCC(=O)C(C(F)(F)F)C1

| ion formed | atom | deprotonation enthalpy (kJ/mol) |
| --- | --- | --- |
| NCC1CCC(=O)[C-](C(F)(F)F)C1 | C | 1461.7 |
| NCC1C[CH-]C(=O)C(C(F)(F)F)C1 | C | 1495.9 |
| [NH-]CC1CCC(=O)C(C(F)(F)F)C1 | N | 1604.4 |

## NC(=O)CC=CCC=O

| ion formed | atom | deprotonation enthalpy (kJ/mol) |
| --- | --- | --- |
| NC(=O)CC=C[CH-]C=O | C | 1421.0 |
| NC(=O)[CH-]C=CCC=O | C | 1482.0 |
| [NH-]C(=O)CC=CCC=O | N | 1491.0 |

## CCc1cccc2ccc(CO)cc12

| ion formed | atom | deprotonation enthalpy (kJ/mol) |
| --- | --- | --- |
| CCc1cccc2ccc(C[O-])cc12 | O | 1530.6 |

## CS(=O)(=O)c1cscc1Cc1ccccc1

| ion formed | atom | deprotonation enthalpy (kJ/mol) |
| --- | --- | --- |
| [CH2-]S(=O)(=O)c1cscc1Cc1ccccc1 | C | 1513.0 |

## CC(=O)Oc1cccc(C(=O)NCC(N)=O)c1

| ion formed | atom | deprotonation enthalpy (kJ/mol) |
| --- | --- | --- |
| CC(=O)Oc1cccc(C(=O)[N-]CC(N)=O)c1 | N | 1416.8 |
| CC(=O)Oc1cccc(C(=O)NCC([NH-])=O)c1 | N | 1448.0 |
| [CH2-]C(=O)Oc1cccc(C(=O)NCC(N)=O)c1 | C | 1486.9 |
| CC(=O)Oc1cccc(C(=O)N[CH-]C(N)=O)c1 | C | 1496.8 |

## CSC(N)C(=O)NCC(F)(F)F

| ion formed | atom | deprotonation enthalpy (kJ/mol) |
| --- | --- | --- |
| CSC(N)C(=O)[N-]CC(F)(F)F | N | 1433.7 |
| CS[C-](N)C(=O)NCC(F)(F)F | C | 1491.3 |

## CC(=O)CC(=O)OCN

| ion formed | atom | deprotonation enthalpy (kJ/mol) |
| --- | --- | --- |
| CC(=O)[CH-]C(=O)OCN | C | 1428.2 |
| [CH2-]C(=O)CC(=O)OCN | C | 1488.6 |

## NCC(=O)c1cccc(C(F)(F)F)c1

| ion formed | atom | deprotonation enthalpy (kJ/mol) |
| --- | --- | --- |
| N[CH-]C(=O)c1cccc(C(F)(F)F)c1 | C | 1465.3 |
| [NH-]CC(=O)c1cccc(C(F)(F)F)c1 | N | 1558.3 |

## CC(=O)c1ccnc(Cl)c1

| ion formed | atom | deprotonation enthalpy (kJ/mol) |
| --- | --- | --- |
| [CH2-]C(=O)c1ccnc(Cl)c1 | C | 1467.5 |